# Bond lengths and angles (calculated, isolated molecules, atoms numbered as in the SMILES, hydrogens last)

## CC(=O)[C@H](F)[Si](C)(C)C1CCCCC1

bond: length (Å)
C1-C2: 1.501
C2=O3: 1.214
C2-C4: 1.504
C4-F5: 1.406
C4-Si6: 1.919
Si6-C7: 1.861
Si6-C8: 1.867
Si6-C9: 1.874
C9-C10: 1.535
C10-C11: 1.527
C11-C12: 1.524
C12-C13: 1.524
C13-C14: 1.526
C14-C9: 1.536

angle: value (degrees)
C1-C2-O3: 123.1
C1-C2-C4: 117.7
O3-C2-C4: 119.1
C2-C4-F5: 110.6
C2-C4-Si6: 111.2
F5-C4-Si6: 108.7
C4-Si6-C7: 108.0
C4-Si6-C8: 107.4
C4-Si6-C9: 106.7
C7-Si6-C8: 111.1
C7-Si6-C9: 112.6
C8-Si6-C9: 110.9
Si6-C9-C10: 112.9
Si6-C9-C14: 111.5

## O=[N+]([O-])c1ccc(CC(=S)CCl)cc1

bond: length (Å)
O1=N2: 1.222
N2-O3: 1.222
N2-C4: 1.469
C4:C5: 1.387
C5:C6: 1.387
C6:C7: 1.396
C7-C8: 1.511
C8-C9: 1.509
C9=S10: 1.619
C9-C11: 1.505
C11-Cl12: 1.790
C7:C13: 1.395
C13:C14: 1.389
C14:C4: 1.385

angle: value (degrees)
O1-N2-O3: 124.9
O1-N2-C4: 117.6
O3-N2-C4: 117.6
N2-C4-C5: 118.8
N2-C4-C14: 118.9
C5-C4-C14: 122.4
C4-C5-C6: 118.4
C5-C6-C7: 120.8
C6-C7-C8: 119.5
C6-C7-C13: 119.4
C8-C7-C13: 121.1
C7-C8-C9: 110.2
C8-C9-S10: 122.9
C8-C9-C11: 116.8

## C=CO[C@H](C=C)OC

bond: length (Å)
C1=C2: 1.329
C2-O3: 1.366
O3-C4: 1.424
C4-C5: 1.499
C5=C6: 1.330
C4-O7: 1.387
O7-C8: 1.419

angle: value (degrees)
C1-C2-O3: 121.2
C2-O3-C4: 114.8
O3-C4-C5: 111.3
O3-C4-O7: 112.0
C5-C4-O7: 109.6
C4-C5-C6: 124.3
C4-O7-C8: 112.8

## COCCN(C)/C=C/c1ccco1

bond: length (Å)
C1-O2: 1.409
O2-C3: 1.409
C3-C4: 1.516
C4-N5: 1.448
N5-C6: 1.446
N5-C7: 1.372
C7=C8: 1.350
C8-C9: 1.442
C9:C10: 1.364
C10:C11: 1.431
C11:C12: 1.353
C12:O13: 1.364
O13:C9: 1.366

angle: value (degrees)
C1-O2-C3: 111.6
O2-C3-C4: 108.8
C3-C4-N5: 114.8
C4-N5-C6: 118.1
C4-N5-C7: 116.9
C6-N5-C7: 117.9
N5-C7-C8: 126.4
C7-C8-C9: 122.8
C8-C9-C10: 132.0
C8-C9-O13: 118.3
C10-C9-O13: 109.6
C9-C10-C11: 106.6
C10-C11-C12: 106.1
C11-C12-O13: 110.5

## Br[C@@H]1C=C[C@H](C2CCC2)C=C1

bond: length (Å)
Br1-C2: 1.999
C2-C3: 1.484
C3=C4: 1.334
C4-C5: 1.496
C5-C6: 1.528
C6-C7: 1.545
C7-C8: 1.544
C8-C9: 1.545
C5-C10: 1.496
C10=C11: 1.334
C11-C2: 1.484
C9-C6: 1.545

angle: value (degrees)
Br1-C2-C3: 108.1
Br1-C2-C11: 108.2
C3-C2-C11: 114.5
C2-C3-C4: 122.5
C3-C4-C5: 123.9
C4-C5-C6: 110.5
C4-C5-C10: 112.3
C6-C5-C10: 110.5
C5-C6-C7: 118.6
C5-C6-C9: 118.6
C7-C6-C9: 88.2
C6-C7-C8: 88.2
C7-C8-C9: 88.3
C8-C9-C6: 88.2

## O=[N+]([O-])c1cccc(CB(O)O)c1

bond: length (Å)
O1=N2: 1.222
N2-O3: 1.222
N2-C4: 1.471
C4:C5: 1.385
C5:C6: 1.389
C6:C7: 1.390
C7:C8: 1.398
C8-C9: 1.500
C9-B10: 1.585
B10-O11: 1.363
B10-O12: 1.359
C8:C13: 1.395
C13:C4: 1.387

angle: value (degrees)
O1-N2-O3: 124.8
O1-N2-C4: 117.6
O3-N2-C4: 117.6
N2-C4-C5: 118.7
N2-C4-C13: 118.5
C5-C4-C13: 122.8
C4-C5-C6: 117.7
C5-C6-C7: 120.5
C6-C7-C8: 121.4
C7-C8-C9: 121.2
C7-C8-C13: 118.2
C9-C8-C13: 120.6
C8-C9-B10: 114.2
C9-B10-O11: 123.6